Deprotonation enthalpies, calculated (gas phase, 298.15 K, machine-learned potential, ±3 kJ/mol):

c1ccc2nc3c(cc2c1)CCCN3

| ion formed | atom | deprotonation enthalpy (kJ/mol) |
| --- | --- | --- |
| c1ccc2nc3c(cc2c1)CCC[N-]3 | N | 1505 |

c1ccc2oc(NCc3cnoc3)nc2c1

| ion formed | atom | deprotonation enthalpy (kJ/mol) |
| --- | --- | --- |
| c1ccc2oc([N-]Cc3cnoc3)nc2c1 | N | 1415 |